## Computed bond strengths of O=C(O)n1cccn1 (gas phase, 298.15 K, machine-learned potential, ±1.9 kJ/mol)

| bond | radicals formed | bond dissociation enthalpy (kJ/mol) |
| --- | --- | --- |
| C-N | O=[C]O + C1=C[N]N=C1 | 432 |
| C-O | O=[C]n1cccn1 + [OH] | 477 |
| O-H | [O]C(=O)n1cccn1 + [H] | 480 |
| C-H | O=C(O)n1cc[c]n1 + [H] | 493 |
| C-H | O=C(O)n1c[c]cn1 + [H] | 507 |
| C-H | O=C(O)n1[c]ccn1 + [H] | 511 |